**Calculated enthalpies of homolysis (isolated molecules, 298.15 K, some bonds left out, ±0.5 kcal/mol)**

OB(O)C1CCOCN1

bond: radicals formed, enthalpy of homolysis (kcal/mol)
- B-O: [OH] + O[B]C1CCOCN1, 151.1
- C-B: O[B]O + [CH]1CCOCN1, 98.7
- O-H: [O]B(O)C1CCOCN1 + [H], 115.2
- C-H: OB(O)C1[CH]COCN1 + [H], 100.5
- C-H: OB(O)C1C[CH]OCN1 + [H], 96.1
- C-H: OB(O)C1CCO[CH]N1 + [H], 97.6
- N-H: OB(O)C1CCOC[N]1 + [H], 97.2

C=C(C)C1C=CC(OC(C)=O)C=C1

- C-C: C=[C]C1C=CC(OC(C)=O)C=C1 + [CH3], 100.9
- C-C: C=[C]C + CC(=O)OC1C=C[CH]C=C1, 74.4
- C-O: C=C(C)C1C=C[CH]C=C1 + CC([O])=O, 65.2
- C-O: C=C(C)C1C=CC([O])C=C1 + C[C]=O, 100.4
- C-C: C=C(C)C1C=CC(O[C]=O)C=C1 + [CH3], 93.3
- C-H: [CH]=C(C)C1C=CC(OC(C)=O)C=C1 + [H], 112.0
- C-H: [CH2]C(=C)C1C=CC(OC(C)=O)C=C1 + [H], 88.8
- C-H: C=C(C)[C]1C=CC(OC(C)=O)C=C1 + [H], 70.3
- C-H: C=C(C)C1[C]=CC(OC(C)=O)C=C1 + [H], 110.3
- C-H: C=C(C)C1C=[C]C(OC(C)=O)C=C1 + [H], 111.0
- C-H: C=C(C)C1C=C[C](OC(C)=O)C=C1 + [H], 77.5
- C-H: [CH2]C(=O)OC1C=CC(C(=C)C)C=C1 + [H], 98.5

O=C(CF)NCC(F)(F)F

- C-C: O=[C]NCC(F)(F)F + [CH2]F, 90.1
- C-F: [CH2]C(=O)NCC(F)(F)F + [F], 108.4
- C-N: O=[C]CF + [NH]CC(F)(F)F, 100.5
- C-N: [NH]C(=O)CF + [CH2]C(F)(F)F, 100.9
- C-C: [CH2]NC(=O)CF + F[C](F)F, 92.4
- C-F: O=C(CF)NC[C](F)F + [F], 127.7
- C-H: O=C([CH]F)NCC(F)(F)F + [H], 95.5
- N-H: O=C(CF)[N]CC(F)(F)F + [H], 113.3
- C-H: O=C(CF)N[CH]C(F)(F)F + [H], 95.3

Cc1cc(C(=O)O)nc(C(F)(F)F)n1

- C-C: [CH3] + O=C(O)c1c[c]nc(C(F)(F)F)n1, 103.4
- C-O: Cc1cc([C]=O)nc(C(F)(F)F)n1 + [OH], 112.8
- C-C: Cc1cc(C(=O)O)n[c]n1 + F[C](F)F, 103.1
- C-F: Cc1cc(C(=O)O)nc([C](F)F)n1 + [F], 117.0
- C-H: [CH2]c1cc(C(=O)O)nc(C(F)(F)F)n1 + [H], 92.3
- C-H: Cc1[c]c(C(=O)O)nc(C(F)(F)F)n1 + [H], 117.0
- O-H: Cc1cc(C([O])=O)nc(C(F)(F)F)n1 + [H], 113.6

CP(C)C(O)(O)CC(F)(F)F

- C-P: [CH3] + C[P]C(O)(O)CC(F)(F)F, 75.5
- C-P: C[P]C + O[C](O)CC(F)(F)F, 64.4
- C-O: CP(C)[C](O)CC(F)(F)F + [OH], 91.9
- C-C: CP(C)[C](O)O + [CH2]C(F)(F)F, 83.9
- C-C: [CH2]C(O)(O)P(C)C + F[C](F)F, 97.1
- C-F: CP(C)C(O)(O)C[C](F)F + [F], 126.3
- C-H: [CH2]P(C)C(O)(O)CC(F)(F)F + [H], 97.0
- C-H: CP(C)C(O)(O)[CH]C(F)(F)F + [H], 100.8

CSCOC(=O)CC1CC1

- C-S: [CH3] + O=C(CC1CC1)OC[S], 73.7
- C-S: C[S] + [CH2]OC(=O)CC1CC1, 72.2
- C-O: [CH2]SC + [O]C(=O)CC1CC1, 81.0
- C-O: CSC[O] + O=[C]CC1CC1, 97.3
- C-C: CSCO[C]=O + [CH2]C1CC1, 90.6
- C-C: [CH2]C(=O)OCSC + [CH]1CC1, 95.0
- C-H: [CH2]SCOC(=O)CC1CC1 + [H], 94.9
- C-H: CS[CH]OC(=O)CC1CC1 + [H], 94.9
- C-H: CSCOC(=O)[CH]C1CC1 + [H], 91.0
- C-H: CSCOC(=O)C[C]1CC1 + [H], 107.5
- C-H: CSCOC(=O)CC1[CH]C1 + [H], 108.9